Relaxed molecules: computed positions (Å); atoms in the order of the SMILES, hydrogens last

OCCC(O)(O)COC(F)(F)F:

atom,x (Å),y (Å),z (Å)
O1,-0.835,2.958,-0.697
C2,0.340,2.237,-1.093
C3,0.052,0.760,-0.951
C4,-0.236,0.342,0.485
O5,0.878,0.740,1.247
O6,-1.418,0.896,0.991
C7,-0.474,-1.156,0.602
O8,0.703,-1.831,0.147
C9,0.652,-3.164,0.217
F10,-0.347,-3.681,-0.509
F11,0.480,-3.607,1.469
F12,1.791,-3.649,-0.241
H13,-0.624,3.891,-0.650
H14,1.181,2.512,-0.458
H15,0.583,2.467,-2.132
H16,0.918,0.200,-1.304
H17,-0.806,0.488,-1.567
H18,0.634,0.646,2.173
H19,-1.477,1.795,0.639
H20,-0.672,-1.405,1.645
H21,-1.327,-1.441,-0.010

Angles: O1–C2–C3 108°, C2–C3–C4 113°, C3–C4–O5 106°, C3–C4–O6 113°, C3–C4–C7 112°, O5–C4–O6 111°, O5–C4–C7 111°, O6–C4–C7 103°, C4–C7–O8 108°, C7–O8–C9 115°, O8–C9–F10 113°, O8–C9–F11 113°, O8–C9–F12 108°, F10–C9–F11 106°, F10–C9–F12 108°, F11–C9–F12 108°

CSC=C=CB(O)O:

atom,x (Å),y (Å),z (Å)
C1,1.993,-2.143,1.329
S2,0.301,-1.669,1.732
C3,0.382,0.038,1.299
C4,-0.596,0.646,0.675
C5,-1.544,1.233,-0.012
B6,-1.448,1.330,-1.569
O7,-2.436,1.981,-2.236
O8,-0.414,0.788,-2.275
H9,2.109,-3.179,1.642
H10,2.703,-1.527,1.876
H11,2.176,-2.069,0.260
H12,1.239,0.598,1.658
H13,-2.397,1.649,0.513
H14,-2.287,1.979,-3.184
H15,0.218,0.344,-1.706

Double bonds: C3=C4, C4=C5

Angles: C1–S2–C3 99°, S2–C3–C4 122°, C3–C4–C5 177°, C4–C5–B6 120°, C5–B6–O7 118°, C5–B6–O8 123°, O7–B6–O8 119°